Conformers of O=C(N[C@H]1C[C@@](/C=N/O)(/C=N/C2CCC2)C1)n1cncn1, computed (isolated molecules, atoms numbered as in the SMILES, hydrogens last, from a machine-learned potential, ±0.1 kcal/mol):

conformer: shape | ΔE (kcal/mol)
1: O1-C2-N3-C4 -2°; C2-N3-C4-C5 155°; C5-C6-C7-N8 -114°; C7-N8-O9-H27 -180°; C5-C6-C10-N11 16°; hydrogen bond N3-H···N11 2.29 Å | 0.00
2: O1-C2-N3-C4 0°; C2-N3-C4-C5 125°; C5-C6-C7-N8 12°; C7-N8-O9-H27 179°; C5-C6-C10-N11 107° | 0.98
3: O1-C2-N3-C4 -1°; C2-N3-C4-C5 124°; C5-C6-C7-N8 -96°; C7-N8-O9-H27 179°; C5-C6-C10-N11 -132° | 1.19
4: O1-C2-N3-C4 -2°; C2-N3-C4-C5 130°; C5-C6-C7-N8 10°; C7-N8-O9-H27 178°; C5-C6-C10-N11 101° | 1.70